Calculated conformers (gas phase, atoms numbered as in the SMILES, hydrogens last, from a machine-learned potential, ±0.1 kcal/mol):

CS(=O)(=O)c1cnnc2ccc(CCCc3ccccc3)cc12

conformer: shape, ΔE (kcal/mol)
1: C1-S2-C5-C6 -109°; C11-C12-C13-C14 -67°; C12-C13-C14-C15 -64°; C13-C14-C15-C16 -60°; C14-C15-C16-C17 114°, 0.00
2: C1-S2-C5-C6 -105°; C11-C12-C13-C14 -69°; C12-C13-C14-C15 -72°; C13-C14-C15-C16 68°; C14-C15-C16-C17 -125°, 0.49
3: C1-S2-C5-C6 105°; C11-C12-C13-C14 -117°; C12-C13-C14-C15 61°; C13-C14-C15-C16 -84°; C14-C15-C16-C17 111°, 1.44
4: C1-S2-C5-C6 -107°; C11-C12-C13-C14 -164°; C12-C13-C14-C15 68°; C13-C14-C15-C16 -179°; C14-C15-C16-C17 -84°, 1.88

C1=CC(Cc2ccccc2)C=CO1

1: C2-C3-C4-C5 177°; C3-C4-C5-C6 100°, 0.00
2: C2-C3-C4-C5 -61°; C3-C4-C5-C6 -89°, 0.70
3: C2-C3-C4-C5 -63°; C3-C4-C5-C6 0°, 3.75